Vibrations of Cc1ccc([C@@H](Cl)CC2CC2)cc1, C12H15Cl (calculated, isolated molecules, harmonic)

Harmonic vibrations (cm^-1): 18, 34, 43, 66, 106, 134, 170, 191, 269, 303, 344, 364, 410, 413, 456, 525, 549, 647, 710, 735, 772, 788, 822, 831, 839, 848, 852, 927, 946, 963, 986, 1003, 1012, 1040, 1049, 1066, 1073, 1082, 1128, 1141, 1155, 1202, 1204, 1227, 1230, 1237, 1243, 1259, 1317, 1336, 1341, 1382, 1418, 1427, 1446, 1474, 1488, 1495, 1504, 1519, 1555, 1626, 1666, 3040, 3041, 3085, 3104, 3105, 3128, 3139, 3146, 3168, 3169, 3170, 3185, 3189, 3226, 3240
Zero-point energy: 625 kJ/mol
Entropy at 298.15 K (vibrations below 60 cm^-1 counted as 60): 482.5 J/(mol K)
Rotational constants (GHz): 0.928, 0.443, 0.345